## Bond dissociation enthalpies, computed (gas phase, 298.15 K, ±0.5 kcal/mol)

### CC(=O)c1ccsc1

bond: radicals formed, bond dissociation enthalpy (kcal/mol)
C-C: methyl radical ([CH3]) + O=[C]c1ccsc1, 85.4
C-C: acetyl radical (C[C]=O) + [c]1ccsc1, 101.3
C-H: [CH2]C(=O)c1ccsc1 + hydrogen atom ([H]), 96.7
C-H: CC(=O)c1[c]csc1 + hydrogen atom ([H]), 115.7
C-H: CC(=O)c1c[c]sc1 + hydrogen atom ([H]), 117.8
C-H: CC(=O)c1[c]scc1 + hydrogen atom ([H]), 117.5

### CC(=O)c1cscc1F

C-C: methyl radical ([CH3]) + O=[C]c1cscc1F, 86.4
C-C: acetyl radical (C[C]=O) + Fc1[c]csc1, 101.6
C-F: CC(=O)c1[c]csc1 + fluorine atom ([F]), 124.3
C-H: [CH2]C(=O)c1cscc1F + hydrogen atom ([H]), 96.1
C-H: CC(=O)c1[c]scc1F + hydrogen atom ([H]), 119.3
C-H: CC(=O)c1cs[c]c1F + hydrogen atom ([H]), 120.1

### CC(=O)c1cscc1N

C-C: methyl radical ([CH3]) + Nc1cscc1[C]=O, 85.9
C-C: acetyl radical (C[C]=O) + Nc1[c]csc1, 104.7
C-N: CC(=O)c1[c]csc1 + amino radical ([NH2]), 107.8
C-H: [CH2]C(=O)c1cscc1N + hydrogen atom ([H]), 96.9
C-H: CC(=O)c1[c]scc1N + hydrogen atom ([H]), 117.1
C-H: CC(=O)c1cs[c]c1N + hydrogen atom ([H]), 118.9
N-H: CC(=O)c1cscc1[NH] + hydrogen atom ([H]), 91.6

### CC(C)(C)c1ccsc1

C-C: methyl radical ([CH3]) + C[C](C)c1ccsc1, 77.0
C-C: tert-butyl radical (C[C](C)C) + [c]1ccsc1, 102.4
C-H: [CH2]C(C)(C)c1ccsc1 + hydrogen atom ([H]), 102.4
C-H: CC(C)(C)c1[c]csc1 + hydrogen atom ([H]), 114.5
C-H: CC(C)(C)c1c[c]sc1 + hydrogen atom ([H]), 117.4
C-H: CC(C)(C)c1[c]scc1 + hydrogen atom ([H]), 117.2

### CC(C)c1ccsc1

C-C: methyl radical ([CH3]) + C[CH]c1ccsc1, 77.0
C-C: isopropyl radical (C[CH]C) + [c]1ccsc1, 103.6
C-H: [CH2]C(C)c1ccsc1 + hydrogen atom ([H]), 101.8
C-H: C[C](C)c1ccsc1 + hydrogen atom ([H]), 86.8
C-H: CC(C)c1[c]csc1 + hydrogen atom ([H]), 114.8
C-H: CC(C)c1c[c]sc1 + hydrogen atom ([H]), 117.4
C-H: CC(C)c1[c]scc1 + hydrogen atom ([H]), 117.8

### CC(C)c1cscc1N

C-C: methyl radical ([CH3]) + C[CH]c1cscc1N, 76.1
C-C: isopropyl radical (C[CH]C) + Nc1[c]csc1, 104.0
C-N: CC(C)c1[c]csc1 + amino radical ([NH2]), 103.7
C-H: [CH2]C(C)c1cscc1N + hydrogen atom ([H]), 101.0
C-H: C[C](C)c1cscc1N + hydrogen atom ([H]), 88.5
C-H: CC(C)c1[c]scc1N + hydrogen atom ([H]), 117.1
C-H: CC(C)c1cs[c]c1N + hydrogen atom ([H]), 118.2
N-H: CC(C)c1cscc1[NH] + hydrogen atom ([H]), 86.5

### CC(C)c1cscc1S

C-C: methyl radical ([CH3]) + C[CH]c1cscc1S, 76.5
C-C: isopropyl radical (C[CH]C) + Sc1[c]csc1, 105.2
C-S: CC(C)c1[c]csc1 + sulfanyl radical ([SH]), 90.0
C-H: [CH2]C(C)c1cscc1S + hydrogen atom ([H]), 102.2
C-H: C[C](C)c1cscc1S + hydrogen atom ([H]), 89.9
C-H: CC(C)c1[c]scc1S + hydrogen atom ([H]), 116.8
C-H: CC(C)c1cs[c]c1S + hydrogen atom ([H]), 118.4
S-H: CC(C)c1cscc1[S] + hydrogen atom ([H]), 77.4

### CCc1ccsc1

C-C: methyl radical ([CH3]) + [CH2]c1ccsc1, 77.8
C-C: ethyl radical ([CH2]C) + [c]1ccsc1, 104.8
C-H: [CH2]Cc1ccsc1 + hydrogen atom ([H]), 101.5
C-H: C[CH]c1ccsc1 + hydrogen atom ([H]), 87.5
C-H: CCc1[c]csc1 + hydrogen atom ([H]), 115.1
C-H: CCc1c[c]sc1 + hydrogen atom ([H]), 117.5
C-H: CCc1[c]scc1 + hydrogen atom ([H]), 117.8